Reaction enthalpies from bond strengths, computed (isolated molecules, 298.15 K, bond dissociation enthalpies in kJ/mol, ±2 kJ/mol)

NCCC(=O)C=CCC(N)=O + C -> CNC(=O)CC=CC(=O)CCN + [H][H]: ΔH 80 kJ/mol
  broken: N-H in NCCC(=O)C=CCC(N)=O 477, C-H in C 438
  formed: N-C in CNC(=O)CC=CC(=O)CCN 400, H-H in [H][H] 435

NCCC(=O)C=CCC1CC1 + F -> NCF + CC(=O)C=CCC1CC1: ΔH 19 kJ/mol
  broken: C-C in NCCC(=O)C=CCC1CC1 326, F-H in F 570
  formed: C-F in NCF 475, C-H in CC(=O)C=CCC1CC1 402

NCCC(=O)C=CCF + OO -> NCCO + O=C(O)C=CCF: ΔH -293 kJ/mol
  broken: C-C in NCCC(=O)C=CCF 359, O-O in OO 210
  formed: C-O in NCCO 405, C-O in O=C(O)C=CCF 457

NCCC(=O)C=CCS + N -> NN + CCC(=O)C=CCS: ΔH 112 kJ/mol
  broken: N-C in NCCC(=O)C=CCS 363, N-H in N 449
  formed: N-N in NN 274, C-H in CCC(=O)C=CCS 426